Conformers, calculated (isolated molecules, atoms numbered as in the SMILES, hydrogens last, from a machine-learned potential, ±0.4 kJ/mol)

**COC(=O)COCc1ccco1**

conformer	shape	relative energy (kJ/mol)
1	C1-O2-C3-O4 1°; O2-C3-C5-O6 177°; C3-C5-O6-C7 69°; C5-O6-C7-C8 54°; O6-C7-C8-C9 -113°	0.0
2	C1-O2-C3-O4 0°; O2-C3-C5-O6 173°; C3-C5-O6-C7 72°; C5-O6-C7-C8 58°; O6-C7-C8-C9 -113°	0.0
3	C1-O2-C3-O4 0°; O2-C3-C5-O6 -178°; C3-C5-O6-C7 -71°; C5-O6-C7-C8 -64°; O6-C7-C8-C9 -86°	2.0
4	C1-O2-C3-O4 -2°; O2-C3-C5-O6 -26°; C3-C5-O6-C7 -82°; C5-O6-C7-C8 68°; O6-C7-C8-C9 -99°	2.7
5	C1-O2-C3-O4 0°; O2-C3-C5-O6 -12°; C3-C5-O6-C7 -73°; C5-O6-C7-C8 -62°; O6-C7-C8-C9 110°	5.0

**COC(=O)COCc1ccncc1**

conformer	shape	relative energy (kJ/mol)
1	C1-O2-C3-O4 1°; O2-C3-C5-O6 176°; C3-C5-O6-C7 73°; C5-O6-C7-C8 68°; O6-C7-C8-C9 42°	0.0
2	C1-O2-C3-O4 0°; O2-C3-C5-O6 177°; C3-C5-O6-C7 72°; C5-O6-C7-C8 168°; O6-C7-C8-C9 -23°	2.1
3	C1-O2-C3-O4 0°; O2-C3-C5-O6 177°; C3-C5-O6-C7 74°; C5-O6-C7-C8 175°; O6-C7-C8-C9 110°	3.9
4	C1-O2-C3-O4 5°; O2-C3-C5-O6 35°; C3-C5-O6-C7 79°; C5-O6-C7-C8 -74°; O6-C7-C8-C9 -73°	4.7
5	C1-O2-C3-O4 0°; O2-C3-C5-O6 -12°; C3-C5-O6-C7 -76°; C5-O6-C7-C8 169°; O6-C7-C8-C9 -31°	5.0

**COCB(O)O**

conformer	shape	relative energy (kJ/mol)
1	C1-O2-C3-B4 -179°; O2-C3-B4-O5 1°; C3-B4-O5-H12 0°; C3-B4-O6-H13 -180°; hydrogen bond O5-H···O2 2.14 Å	0.0
2	C1-O2-C3-B4 -85°; O2-C3-B4-O5 -13°; C3-B4-O5-H12 0°; C3-B4-O6-H13 177°; hydrogen bond O5-H···O2 2.25 Å	9.8
3	C1-O2-C3-B4 -84°; O2-C3-B4-O5 -13°; C3-B4-O5-H12 -1°; C3-B4-O6-H13 -3°; hydrogen bond O5-H···O2 2.24 Å	19.7
4	C1-O2-C3-B4 75°; O2-C3-B4-O5 3°; C3-B4-O5-H12 178°; C3-B4-O6-H13 -178°	34.3

**COCC#N**

conformer	shape	relative energy (kJ/mol)
1	C1-O2-C3-C4 -66°	0.0
2	C1-O2-C3-C4 180°	6.2

**COCC(C)C**

conformer	shape	relative energy (kJ/mol)
1	C1-O2-C3-C4 -179°; O2-C3-C4-C5 -175°	0.0
2	C1-O2-C3-C4 -179°; O2-C3-C4-C5 -62°	1.4
3	C1-O2-C3-C4 72°; O2-C3-C4-C5 179°	4.4
4	C1-O2-C3-C4 69°; O2-C3-C4-C5 143°	16.8

**COCCN**

conformer	shape	relative energy (kJ/mol)
1	C1-O2-C3-C4 177°; O2-C3-C4-N5 -65°; C3-C4-N5-H13 177°	0.0
2	C1-O2-C3-C4 -179°; O2-C3-C4-N5 61°; C3-C4-N5-H13 63°	1.0
3	C1-O2-C3-C4 180°; O2-C3-C4-N5 180°; C3-C4-N5-H13 58°	5.9
4	C1-O2-C3-C4 180°; O2-C3-C4-N5 -178°; C3-C4-N5-H13 -169°	6.3
5	C1-O2-C3-C4 -76°; O2-C3-C4-N5 -57°; C3-C4-N5-H13 51°	6.3